# Reaction thermochemistry (computed, gas phase, 298.15 K, ±3 kJ/mol)

| reaction | type | heat of reaction (kJ/mol) |
| --- | --- | --- |
| CCCS(=O)(=O)NCCl + methane (C) -> ethane (CC) + CCS(=O)(=O)NCCl | exchange of groups with methane | 11 |
| NC1C=C1c1ccc(C(F)(F)F)cc1 + nitric acid (O[N+](=O)[O-]) -> NC1C=C1c1ccc(C(F)(F)F)c([N+](=O)[O-])c1 + water (O) | nitration of the aromatic ring with nitric acid | -91 |
| C=CCNC(=O)NCC + chlorine (ClCl) -> C=CCNC(=O)NCCCl + hydrogen chloride (Cl) | chlorination of a saturated carbon | -125 |